Bonds broken and formed, calculated (gas phase, 298.15 K, bond dissociation enthalpies in kJ/mol, ±3 kJ/mol):

C=Cc1cccc(S(=O)(=O)NCOC(C)=O)c1 + chloromethane, CCl -> C=Cc1cccc(S(=O)(=O)NCC)c1 + CC(=O)OCl; broken C-O in C=Cc1cccc(S(=O)(=O)NCOC(C)=O)c1 376.0, C-Cl in chloromethane, CCl 349.7; formed C-C in C=Cc1cccc(S(=O)(=O)NCC)c1 359.0, O-Cl in CC(=O)OCl 196.7; ΔH 725.7 - 555.7 = 170.0 kJ/mol